Calculated acidities (isolated molecules, 298.15 K, ±2 kJ/mol)

**O=C(S)CC(F)(F)F**

| ion formed | atom | deprotonation enthalpy (kJ/mol) |
| --- | --- | --- |
| O=C([S-])CC(F)(F)F | S | 1360.5 |
| O=C(S)[CH-]C(F)(F)F | C | 1424.4 |

**C=Cc1oc(C(=O)OC)cc1O**

| ion formed | atom | deprotonation enthalpy (kJ/mol) |
| --- | --- | --- |
| C=Cc1oc(C(=O)OC)cc1[O-] | O | 1412.7 |

**CC(=O)CNc1cccc(CN)c1**

| ion formed | atom | deprotonation enthalpy (kJ/mol) |
| --- | --- | --- |
| CC(=O)[CH-]Nc1cccc(CN)c1 | C | 1475.9 |
| CC(=O)C[N-]c1cccc(CN)c1 | N | 1484.1 |
| [CH2-]C(=O)CNc1cccc(CN)c1 | C | 1485.4 |
| CC(=O)CNc1cccc(C[NH-])c1 | N | 1626.8 |

**CSCC(O)CC(C)C**

| ion formed | atom | deprotonation enthalpy (kJ/mol) |
| --- | --- | --- |
| CSCC([O-])CC(C)C | O | 1544.0 |

**CS[SiH2]OCB(O)O**

| ion formed | atom | deprotonation enthalpy (kJ/mol) |
| --- | --- | --- |
| CS[SiH2]OCB([O-])O | O | 1464.5 |

**NNc1[nH]nnc1N**

| ion formed | atom | deprotonation enthalpy (kJ/mol) |
| --- | --- | --- |
| NNc1[n-]nnc1N | N | 1424.3 |
| N[N-]c1[nH]nnc1N | N | 1486.1 |
| [NH-]c1nn[nH]c1NN | N | 1518.0 |
| [NH-]Nc1[nH]nnc1N | N | 1547.5 |

**C#Cc1ccc(Cl)nn1**

| ion formed | atom | deprotonation enthalpy (kJ/mol) |
| --- | --- | --- |
| [C-]#Cc1ccc(Cl)nn1 | C | 1503.9 |